# Calculated isomers of C13H26N4O2S4 (gas phase, 298.15 K, ±0.3 kcal/mol)

isomer: relative enthalpy (kcal/mol)
- CS[C@@H]1CC[C@@H](S)[C@H]1NS(=O)(=O)[C@H]1CC[C@@H]2NCS[C@H](NN)[C@@H]21: 0.0
- CS[C@@H]1CC[C@H](S)[C@@H]1NS(=O)(=O)[C@@H]1CC[C@@H]2NCS[C@@H](NN)[C@@H]21: 2.6
- CS[C@@H]1CC[C@H](S)[C@@H]1NS(=O)(=O)[C@@H]1CC[C@@H]2NCS[C@H](NN)[C@@H]21: 3.0
- CS[C@@H]1CC[C@@H](S)[C@@H]1NS(=O)(=O)[C@H]1CC[C@H]2NCS[C@H](NN)[C@H]21: 3.2